# Conformers of C=C[C@H](N/C=C\COC)N(C)C (computed, isolated molecules, atoms numbered as in the SMILES, hydrogens last, from a machine-learned potential, ±0.4 kJ/mol)

conformer,shape,ΔE (kJ/mol)
1,C1-C2-C3-N4 -107°; C2-C3-N4-C5 76°; C3-N4-C5-C6 -153°; C5-C6-C7-O8 41°; C6-C7-O8-C9 66°; hydrogen bond N4-H···O8 2.12 Å,0.00
2,C1-C2-C3-N4 -136°; C2-C3-N4-C5 147°; C3-N4-C5-C6 167°; C5-C6-C7-O8 -48°; C6-C7-O8-C9 -67°; hydrogen bond N4-H···O8 2.15 Å,6.29
3,C1-C2-C3-N4 -14°; C2-C3-N4-C5 156°; C3-N4-C5-C6 152°; C5-C6-C7-O8 -134°; C6-C7-O8-C9 -176°,8.69
4,C1-C2-C3-N4 -111°; C2-C3-N4-C5 -63°; C3-N4-C5-C6 151°; C5-C6-C7-O8 -107°; C6-C7-O8-C9 69°,10.07
5,C1-C2-C3-N4 -112°; C2-C3-N4-C5 -63°; C3-N4-C5-C6 147°; C5-C6-C7-O8 -141°; C6-C7-O8-C9 -178°,14.02